## Bond lengths and angles of N#Cc1cscc1C=O (calculated, isolated molecules, atoms numbered as in the SMILES, hydrogens last)

bond: length (Å)
N1#C2: 1.158
C2-C3: 1.428
C3:C4: 1.371
C4:S5: 1.704
S5:C6: 1.700
C6:C7: 1.370
C7-C8: 1.476
C8=O9: 1.210
C7:C3: 1.431

angle: value (degrees)
N1-C2-C3: 179.2
C2-C3-C4: 123.4
C2-C3-C7: 123.9
C4-C3-C7: 112.6
C3-C4-S5: 111.2
C4-S5-C6: 92.6
S5-C6-C7: 112.0
C6-C7-C8: 123.6
C6-C7-C3: 111.6
C8-C7-C3: 124.9
C7-C8-O9: 123.0